**Bond strengths (calculated, gas phase, 298.15 K, some bonds left out, ±2 kJ/mol)**

**CN=C(CCO)B(O)O**

bond: radicals formed | bond dissociation enthalpy (kJ/mol)
B-O: CN=C([B]O)CCO + hydroxyl radical ([OH]) | 621.0
O-H: CN=C(CCO)B([O])O + hydrogen atom ([H]) | 449.5
O-H: CN=C(CC[O])B(O)O + hydrogen atom ([H]) | 439.6
C-B: CN=[C]CCO + O[B]O | 410.0
C-O: [CH2]CC(=NC)B(O)O + hydroxyl radical ([OH]) | 396.0
C-H: CN=C(C[CH]O)B(O)O + hydrogen atom ([H]) | 390.8
C-H: CN=C([CH]CO)B(O)O + hydrogen atom ([H]) | 368.7
C-H: [CH2]N=C(CCO)B(O)O + hydrogen atom ([H]) | 357.4
C-C: CN=[C]B(O)O + [CH2]CO | 353.2
C-C: [CH2]C(=NC)B(O)O + [CH2]O | 312.3
C-N: methyl radical ([CH3]) + [N]=C(CCO)B(O)O | 293.5

**CN=C(CCO)COc1ccccc1**

C-H: CN=C(CCO)COc1cc[c]cc1 + hydrogen atom ([H]) | 476.2
C-H: CN=C(CCO)COc1c[c]ccc1 + hydrogen atom ([H]) | 471.3
C-H: CN=C(CCO)COc1[c]cccc1 + hydrogen atom ([H]) | 470.8
O-H: CN=C(CC[O])COc1ccccc1 + hydrogen atom ([H]) | 447.9
C-O: CN=C(C[O])CCO + phenyl radical ([c]1ccccc1) | 425.5
C-O: [CH2]CC(COc1ccccc1)=NC + hydroxyl radical ([OH]) | 402.7
C-H: CN=C(C[CH]O)COc1ccccc1 + hydrogen atom ([H]) | 395.7
C-C: CN=[C]COc1ccccc1 + [CH2]CO | 380.0
C-H: CN=C([CH]CO)COc1ccccc1 + hydrogen atom ([H]) | 375.8
C-H: [CH2]N=C(CCO)COc1ccccc1 + hydrogen atom ([H]) | 373.4
C-H: CN=C([CH]Oc1ccccc1)CCO + hydrogen atom ([H]) | 352.2
C-C: CN=[C]CCO + [CH2]Oc1ccccc1 | 349.5
C-C: [CH2]C(COc1ccccc1)=NC + [CH2]O | 326.4
C-N: methyl radical ([CH3]) + [N]=C(CCO)COc1ccccc1 | 306.5
C-O: [CH2]C(CCO)=NC + phenoxy radical ([O]c1ccccc1) | 243.7

**CN=C(CCO)Cc1ccc([N+](=O)[O-])cc1**

C-H: CN=C(CCO)Cc1c[c]c([N+](=O)[O-])cc1 + hydrogen atom ([H]) | 483.3
C-H: CN=C(CCO)Cc1[c]cc([N+](=O)[O-])cc1 + hydrogen atom ([H]) | 474.5
O-H: CN=C(CC[O])Cc1ccc([N+](=O)[O-])cc1 + hydrogen atom ([H]) | 451.7
C-O: [CH2]CC(Cc1ccc([N+](=O)[O-])cc1)=NC + hydroxyl radical ([OH]) | 405.3
C-C: [CH2]C(CCO)=NC + O=[N+]([O-])c1cc[c]cc1 | 402.2
C-H: CN=C(C[CH]O)Cc1ccc([N+](=O)[O-])cc1 + hydrogen atom ([H]) | 394.1
C-H: CN=C([CH]CO)Cc1ccc([N+](=O)[O-])cc1 + hydrogen atom ([H]) | 376.4
C-C: CN=[C]Cc1ccc([N+](=O)[O-])cc1 + [CH2]CO | 376.3
C-H: [CH2]N=C(CCO)Cc1ccc([N+](=O)[O-])cc1 + hydrogen atom ([H]) | 369.1
C-H: CN=C([CH]c1ccc([N+](=O)[O-])cc1)CCO + hydrogen atom ([H]) | 359.7
C-C: [CH2]C(Cc1ccc([N+](=O)[O-])cc1)=NC + [CH2]O | 329.3
C-C: CN=[C]CCO + [CH2]c1ccc([N+](=O)[O-])cc1 | 308.6
C-N: methyl radical ([CH3]) + [N]=C(CCO)Cc1ccc([N+](=O)[O-])cc1 | 306.8

**CN=C(CCO)OC**

O-H: CN=C(CC[O])OC + hydrogen atom ([H]) | 445.1
C-H: [CH2]OC(CCO)=NC + hydrogen atom ([H]) | 414.3
C-O: [CH2]CC(=NC)OC + hydroxyl radical ([OH]) | 401.3
C-C: CN=[C]OC + [CH2]CO | 396.1
C-H: CN=C(C[CH]O)OC + hydrogen atom ([H]) | 395.8
C-O: CN=[C]CCO + methoxy radical (C[O]) | 392.0
C-H: CN=C([CH]CO)OC + hydrogen atom ([H]) | 390.2
C-H: [CH2]N=C(CCO)OC + hydrogen atom ([H]) | 377.2
C-C: [CH2]C(=NC)OC + [CH2]O | 338.0
C-N: methyl radical ([CH3]) + COC(=[N])CCO | 327.8
C-O: CN=C([O])CCO + methyl radical ([CH3]) | 293.2

**CN=C(CCO)c1ccc(C(F)(F)F)cc1**

C-F: CN=C(CCO)c1ccc([C](F)F)cc1 + fluorine atom ([F]) | 496.1
C-H: CN=C(CCO)c1c[c]c(C(F)(F)F)cc1 + hydrogen atom ([H]) | 477.8
C-H: CN=C(CCO)c1[c]cc(C(F)(F)F)cc1 + hydrogen atom ([H]) | 474.8
C-C: CN=C(CCO)c1cc[c]cc1 + F[C](F)F | 461.0
O-H: CN=C(CC[O])c1ccc(C(F)(F)F)cc1 + hydrogen atom ([H]) | 451.2
C-C: CN=[C]CCO + FC(F)(F)c1cc[c]cc1 | 418.7
C-O: [CH2]CC(=NC)c1ccc(C(F)(F)F)cc1 + hydroxyl radical ([OH]) | 403.2
C-H: CN=C(C[CH]O)c1ccc(C(F)(F)F)cc1 + hydrogen atom ([H]) | 394.9
C-H: CN=C([CH]CO)c1ccc(C(F)(F)F)cc1 + hydrogen atom ([H]) | 376.3
C-C: CN=[C]c1ccc(C(F)(F)F)cc1 + [CH2]CO | 369.9
C-H: [CH2]N=C(CCO)c1ccc(C(F)(F)F)cc1 + hydrogen atom ([H]) | 355.7
C-C: [CH2]C(=NC)c1ccc(C(F)(F)F)cc1 + [CH2]O | 326.9
C-N: methyl radical ([CH3]) + [N]=C(CCO)c1ccc(C(F)(F)F)cc1 | 310.5

**CN=C(CCO)c1ccccc1**

C-H: CN=C(CCO)c1cc[c]cc1 + hydrogen atom ([H]) | 472.3
C-H: CN=C(CCO)c1c[c]ccc1 + hydrogen atom ([H]) | 471.6
C-H: CN=C(CCO)c1[c]cccc1 + hydrogen atom ([H]) | 471.5
O-H: CN=C(CC[O])c1ccccc1 + hydrogen atom ([H]) | 453.1
C-C: CN=[C]CCO + phenyl radical ([c]1ccccc1) | 419.0
C-O: [CH2]CC(=NC)c1ccccc1 + hydroxyl radical ([OH]) | 407.0
C-H: CN=C(C[CH]O)c1ccccc1 + hydrogen atom ([H]) | 395.1
C-H: CN=C([CH]CO)c1ccccc1 + hydrogen atom ([H]) | 376.2
C-C: CN=[C]c1ccccc1 + [CH2]CO | 370.5
C-H: [CH2]N=C(CCO)c1ccccc1 + hydrogen atom ([H]) | 358.2
C-C: [CH2]C(=NC)c1ccccc1 + [CH2]O | 329.9
C-N: methyl radical ([CH3]) + [N]=C(CCO)c1ccccc1 | 308.9

**CN=C(CCOC)c1ccc(C(F)(F)F)cc1**

C-F: CN=C(CCOC)c1ccc([C](F)F)cc1 + fluorine atom ([F]) | 493.5
C-H: CN=C(CCOC)c1c[c]c(C(F)(F)F)cc1 + hydrogen atom ([H]) | 476.7
C-H: CN=C(CCOC)c1[c]cc(C(F)(F)F)cc1 + hydrogen atom ([H]) | 465.7
C-C: CN=C(CCOC)c1cc[c]cc1 + F[C](F)F | 464.1
C-C: CN=[C]CCOC + FC(F)(F)c1cc[c]cc1 | 423.7
C-H: [CH2]OCCC(=NC)c1ccc(C(F)(F)F)cc1 + hydrogen atom ([H]) | 404.4
C-H: CN=C(C[CH]OC)c1ccc(C(F)(F)F)cc1 + hydrogen atom ([H]) | 396.3
C-H: CN=C([CH]COC)c1ccc(C(F)(F)F)cc1 + hydrogen atom ([H]) | 380.8
C-C: CN=[C]c1ccc(C(F)(F)F)cc1 + [CH2]COC | 363.2
C-O: [CH2]CC(=NC)c1ccc(C(F)(F)F)cc1 + methoxy radical (C[O]) | 359.8
C-O: CN=C(CC[O])c1ccc(C(F)(F)F)cc1 + methyl radical ([CH3]) | 353.9
C-H: [CH2]N=C(CCOC)c1ccc(C(F)(F)F)cc1 + hydrogen atom ([H]) | 347.2
C-C: [CH2]C(=NC)c1ccc(C(F)(F)F)cc1 + [CH2]OC | 318.6
C-N: methyl radical ([CH3]) + COCCC(=[N])c1ccc(C(F)(F)F)cc1 | 307.7

**CN=C(CCOC)c1ccc(F)cc1**

C-F: CN=C(CCOC)c1cc[c]cc1 + fluorine atom ([F]) | 530.7
C-H: CN=C(CCOC)c1c[c]c(F)cc1 + hydrogen atom ([H]) | 481.7
C-H: CN=C(CCOC)c1[c]cc(F)cc1 + hydrogen atom ([H]) | 464.0
C-C: CN=[C]CCOC + Fc1cc[c]cc1 | 425.4
C-H: [CH2]OCCC(=NC)c1ccc(F)cc1 + hydrogen atom ([H]) | 403.8
C-H: CN=C(C[CH]OC)c1ccc(F)cc1 + hydrogen atom ([H]) | 397.2
C-H: CN=C([CH]COC)c1ccc(F)cc1 + hydrogen atom ([H]) | 381.5
C-C: CN=[C]c1ccc(F)cc1 + [CH2]COC | 360.7
C-O: [CH2]CC(=NC)c1ccc(F)cc1 + methoxy radical (C[O]) | 360.3
C-O: CN=C(CC[O])c1ccc(F)cc1 + methyl radical ([CH3]) | 353.1
C-H: [CH2]N=C(CCOC)c1ccc(F)cc1 + hydrogen atom ([H]) | 347.7
C-C: [CH2]C(=NC)c1ccc(F)cc1 + [CH2]OC | 318.6
C-N: methyl radical ([CH3]) + COCCC(=[N])c1ccc(F)cc1 | 306.2